## Computed enthalpies of isomers (isolated molecules, 298.15 K)

### C10H15NO4SSi (±0.7 kcal/mol)

isomer: ΔH relative to the lowest isomer listed (kcal/mol)
C[Si](C)(C)c1ccc(C(=O)O)cc1S(N)(=O)=O: 15.8
COC(=O)c1ccn([Si@](C)(CS)CC(=O)O)c1: 0.0

### C9H15NO (±0.2 kcal/mol)

CC(=O)N[C@H]1[C@H]2CCCC[C@H]21: 1.2
CC(=O)NC1[C@H]2CCCC[C@H]12: 29.7
CC(=O)N[C@@H]1[C@H]2CCCC[C@H]21: 0.0

### C4H5Br (±0.2 kcal/mol)

C#C[C@H](C)Br: 14.6
C#CCCBr: 13.9
CC1=C[C@H]1Br: 25.1
C=C=CCBr: 13.0
C=C/C=C\Br: 0.0

### C15H27ClF2N2O3 (±0.3 kcal/mol)

CO[C@]12CNCN(C(F)F)[C@@]1(CO)CCCOC[C@@]2(Cl)C(C)C: 1.6
CO[C@]12CNCN(C(F)F)[C@@]1(CO)CCCOC[C@]2(Cl)C(C)C: 0.0
CO[C@]12CNCN(C(F)F)[C@]1(CO)CCCOC[C@]2(Cl)C(C)C: 6.0
CO[C@]12CNCN(C(F)F)[C@]1(CO)CCCOC[C@@]2(Cl)C(C)C: 6.0

### C14H18ClF2N3O2 (±0.9 kcal/mol)

CC(=O)N[C@H]1[C@@H](Cl)c2cc(NN)c(C(F)F)cc2[C@@H]1CCO: 1.8
C[C@H]1[C@H](OC(N)=O)CC[C@@H]1[C@@](C)(c1cnnc(Cl)c1)C(F)F: 0.0

### C13H19N5O2 (±0.3 kcal/mol)

NC(=O)[C@H](C[C@H](C=O)[C@H]1CC[C@H]2N[C@H]2C1)c1nnc[nH]1: 0.0
NC(=O)[C@H](C[C@@H](C=O)[C@H]1CC[C@H]2N[C@H]2C1)c1nnc[nH]1: 2.6
NC(=O)[C@H](C[C@H](C=O)[C@H]1CC[C@@H]2N[C@@H]2C1)c1nnc[nH]1: 1.3